Calculated positions (Å), a relaxed molecule. Atoms in the order of the SMILES, hydrogens last

atom x y z
C1 1.476 -0.330 -1.594
O2 0.496 -1.168 -2.172
C3 -0.567 -1.449 -1.291
C4 -1.452 -0.252 -1.060
N5 -2.446 -0.427 0.021
C6 -1.408 0.549 0.178
O7 -0.503 0.207 1.204
C8 0.489 1.098 1.423
C9 1.377 0.634 2.536
O10 0.620 2.116 0.797
H11 1.886 -0.782 -0.684
H12 2.271 -0.221 -2.325
H13 1.078 0.657 -1.350
H14 -0.200 -1.821 -0.329
H15 -1.154 -2.235 -1.762
H16 -1.761 0.267 -1.961
H17 -3.328 0.016 -0.200
H18 -1.632 1.604 0.149
H19 1.811 -0.330 2.277
H20 0.790 0.497 3.441
H21 2.159 1.366 2.700

Bonds of each atom but hydrogen, with their lengths:
C1: O2 1.413, H11 1.096, H12 1.085, H13 1.092
O2: C1 1.413, C3 1.409
C3: O2 1.409, C4 1.506, H14 1.095, H15 1.088
C4: C3 1.506, N5 1.479, C6 1.475, H16 1.085
N5: C4 1.479, C6 1.433, H17 1.011
C6: C4 1.475, N5 1.433, O7 1.410, H18 1.079
O7: C6 1.410, C8 1.351
C8: O7 1.351, C9 1.498, O10 1.202
C9: C8 1.498, H19 1.088, H20 1.087, H21 1.084
O10: C8 1.202

Double bond: C8=O10

SMILES: COC[C@H]1N[C@H]1OC(C)=O